# Computed electron affinities of radicals (gas phase, 298.15 K, ±0.02 eV)

radical: anion, electron affinity (eV)
COC(=O)C=COP([O])(=O)O: COC(=O)C=COP(=O)([O-])O, 4.977
[CH2]C(=O)Nc1ccc2c(C(C)C)c[nH]c2c1: [CH2-]C(=O)Nc1ccc2c(C(C)C)c[nH]c2c1, 1.865
CC(=O)[N]c1ccc2c(C(C)C)c[nH]c2c1: CC(=O)[N-]c1ccc2c(C(C)C)c[nH]c2c1, 2.477
CC(=O)Nc1ccc2c(c1)[N]C=C2C(C)C: CC(=O)Nc1ccc2c(C(C)C)c[n-]c2c1, 2.583
[O]C(=O)C1CCCC1C=NO: O=C([O-])C1CCCC1C=NO, 3.670
O=C(O)[C]1CCCC1C=NO: O=C(O)[C-]1CCCC1C=NO, 1.828
[C]#CCOC(=O)C(N)C#C: [C-]#CCOC(=O)C(N)C#C, 3.423
C#CCOC(=O)[C](N)C#C: C#CCOC(=O)[C-](N)C#C, 1.528
C#CCOC(=O)C([NH])C#C: C#CCOC(=O)C([NH-])C#C, 1.682
[C]#CC(N)C(=O)OCC#C: [C-]#CC(N)C(=O)OCC#C, 3.380
N#C[CH]CCCF: N#C[CH-]CCCF, 1.591